Conformers of CCc1cccc(C(=O)OCC(N)=O)c1, computed (gas phase, atoms numbered as in the SMILES, hydrogens last, machine-learned potential, ±0.1 kcal/mol)

{"conformer": "1", "shape": "C1-C2-C3-C4 -89°; C6-C7-C8-O9 0°; C7-C8-O10-C11 176°; C8-O10-C11-C12 88°; O10-C11-C12-N13 -60°; hydrogen bond N13-H···O9 2.06 Å", "energy_above_the_lowest_kcal_per_mol": 0.00}
{"conformer": "2", "shape": "C1-C2-C3-C4 90°; C6-C7-C8-O9 -174°; C7-C8-O10-C11 -179°; C8-O10-C11-C12 -167°; O10-C11-C12-N13 12°", "energy_above_the_lowest_kcal_per_mol": 0.23}
{"conformer": "3", "shape": "C1-C2-C3-C4 90°; C6-C7-C8-O9 178°; C7-C8-O10-C11 180°; C8-O10-C11-C12 88°; O10-C11-C12-N13 8°", "energy_above_the_lowest_kcal_per_mol": 0.28}
{"conformer": "4", "shape": "C1-C2-C3-C4 -91°; C6-C7-C8-O9 -4°; C7-C8-O10-C11 -179°; C8-O10-C11-C12 91°; O10-C11-C12-N13 5°", "energy_above_the_lowest_kcal_per_mol": 0.39}
{"conformer": "5", "shape": "C1-C2-C3-C4 89°; C6-C7-C8-O9 -4°; C7-C8-O10-C11 179°; C8-O10-C11-C12 85°; O10-C11-C12-N13 11°", "energy_above_the_lowest_kcal_per_mol": 0.40}